## Isomers, computed (gas phase, 298.15 K)

### C10H13F (±0.5 kcal/mol)

isomer                 enthalpy above the lowest of these (kcal/mol)
Cc1ccc(CCCF)cc1        0.0
CCCCc1ccc(F)cc1        0.9
FCCCCc1ccccc1          2.6
C=C(C)/C=C/C=C/C=C/CF  44.4
F/C=C/C=C/C=C/C1CCC1   55.8

### C15H14ClN (±0.3 kcal/mol)

isomer                               enthalpy above the lowest of these (kcal/mol)
Clc1ccc([C@@H]2C[N@]2Cc2ccccc2)cc1   2.1
Clc1ccc([C@@H]2C[N@@]2Cc2ccccc2)cc1  0.0

### C6H8O3 (±0.19 kcal/mol)

isomer              enthalpy above the lowest of these (kcal/mol)
CC(=O)C(=O)/C=C/CO  0.0
CC(=O)C(=O)/C=C\CO  1.2

### C11H14O3 (±0.2 kcal/mol)

isomer                       enthalpy above the lowest of these (kcal/mol)
C=C[C@@H](OC/C=C/CO)c1ccco1  0.0
C=C[C@@H](OC/C=C\CO)c1ccco1  0.2

### C11H25NOP2 (±0.2 kcal/mol)

isomer                                 enthalpy above the lowest of these (kcal/mol)
CCO[C@@H]1CC[C@H]([P@](C)CP(C)C)CN1    1.6
CCO[C@@H]1CC[C@@H]([P@@](C)CP(C)C)CN1  0.0
CCO[C@@H]1CC[C@H]([P@@](C)CP(C)C)CN1   0.8
CCO[C@@H]1CC[C@@H]([P@](C)CP(C)C)CN1   1.0

### C17H19NO4S2 (±1 kcal/mol)

isomer                                               enthalpy above the lowest of these (kcal/mol)
CCc1cc([C@@H](C=O)CO)c(CSc2ncc(C(C)=O)s2)cc1O        5.4
N[C@H]1CC[C@H](S(=O)(=O)c2cc(C(=O)Oc3ccccc3)cs2)CC1  0.0